Computed tautomeric equilibria (gas phase, 298.15 K, ±0.4 kcal/mol):

tautomer A	tautomer B	ΔH (A to B) (kcal/mol)	ΔG (A to B) (kcal/mol)
C#CCC(=S)CC(F)F	C#CCC(S)=CC(F)F	1.2	1.1
C#CCC(=S)CC(F)F	C#CC=C(S)CC(F)F	-5.3	-5.3